## Enthalpies of isomers (computed, gas phase, 298.15 K)

### C9H8BN7O6 (±0.014 eV)

isomer	relative enthalpy (eV)
N#Cc1oc(COB(O)O)nc1/C(N)=C(O)\N=N\c1cnno1	0.000
N#Cc1oc(COB(O)O)nc1/C(N)=C(O)/N=N/c1cnno1	0.163
N#Cc1oc(COB(O)O)nc1/C(N)=C(O)\N=N/c1cnno1	0.647
N#Cc1oc(COB(O)O)nc1/C(N)=C(O)/N=N\c1cnno1	0.878

### C8H13FN2O5S2 (±0.012 eV)

isomer	relative enthalpy (eV)
CN(C(=O)O)[C@]12CC[C@@]1(O)SC[C@]2(F)S(N)(=O)=O	0.000
CN(C(=O)O)[C@]12CC[C@@]1(O)SC[C@@]2(F)S(N)(=O)=O	0.081
CN(C(=O)O)[C@]12CC[C@]1(O)SC[C@]2(F)S(N)(=O)=O	1.265
CN(C(=O)O)[C@]12CC[C@]1(O)SC[C@@]2(F)S(N)(=O)=O	1.414

### C11H7F3N4O2 (±0.04 eV)

isomer	relative enthalpy (eV)
O=C(NC(=O)c1cnccc1C(F)(F)F)c1cn[nH]c1	0.000
Nc1nnc(C(=O)c2ccccc2)nc1OC(F)(F)F	0.789
O=C(Cc1cnncn1)c1ccc(OC(F)(F)F)nc1	1.190

### C8H13BO2 (±0.02 eV)

isomer	relative enthalpy (eV)
CC[C@@H]1C=C[C@H](B(O)O)C=C1	0.000
OB(O)C1=CCC[C@H]1C1CC1	0.443
C=C(C)/C(=C\B(O)O)C1CC1	0.981
OB(O)CC=C=CC1CCC1	1.587

### C6H11NO4S (±0.01 eV)

isomer	relative enthalpy (eV)
CC(=O)OC/C=N/CS(C)(=O)=O	0.000
CC(=O)OC/C=N\CS(C)(=O)=O	0.076

### C5H9NO2 (±0.008 eV)

isomer	relative enthalpy (eV)
CO/C(C)=N/CC=O	0.000
CO/C(C)=N\CC=O	0.161